# Computed bond dissociation enthalpies (isolated molecules, 298.15 K, machine-learned potential, ±0.6 kcal/mol)

## CC(=O)Oc1ccc2cc(N)oc2c1

bond: radicals formed | bond dissociation enthalpy (kcal/mol)
- C-H: CC(=O)Oc1ccc2[c]c(N)oc2c1 + hydrogen atom, [H] | 120.9
- C-H: CC(=O)Oc1[c]c2oc(N)cc2cc1 + hydrogen atom, [H] | 115.5
- C-H: CC(=O)Oc1[c]cc2cc(N)oc2c1 + hydrogen atom, [H] | 114.4
- C-H: CC(=O)Oc1c[c]c2cc(N)oc2c1 + hydrogen atom, [H] | 113.7
- C-N: CC(=O)Oc1ccc2c[c]oc2c1 + amino radical, [NH2] | 113.0
- C-O: CC([O])=O + Nc1cc2cc[c]cc2o1 | 99.8
- C-H: [CH2]C(=O)Oc1ccc2cc(N)oc2c1 + hydrogen atom, [H] | 98.4
- C-C: methyl radical, [CH3] + Nc1cc2ccc(O[C]=O)cc2o1 | 93.3
- N-H: CC(=O)Oc1ccc2cc([NH])oc2c1 + hydrogen atom, [H] | 79.6
- C-O: acetyl radical, C[C]=O + Nc1cc2ccc([O])cc2o1 | 69.6

## CC(=O)Oc1ccc2cc(S(C)(=O)=O)oc2c1

- C-H: CC(=O)Oc1ccc2[c]c(S(C)(=O)=O)oc2c1 + hydrogen atom, [H] | 121.9
- C-H: CC(=O)Oc1[c]c2oc(S(C)(=O)=O)cc2cc1 + hydrogen atom, [H] | 115.7
- C-H: CC(=O)Oc1[c]cc2cc(S(C)(=O)=O)oc2c1 + hydrogen atom, [H] | 114.5
- C-H: CC(=O)Oc1c[c]c2cc(S(C)(=O)=O)oc2c1 + hydrogen atom, [H] | 114.3
- C-H: [CH2]S(=O)(=O)c1cc2ccc(OC(C)=O)cc2o1 + hydrogen atom, [H] | 104.2
- C-O: CC([O])=O + CS(=O)(=O)c1cc2cc[c]cc2o1 | 99.8
- C-H: [CH2]C(=O)Oc1ccc2cc(S(C)(=O)=O)oc2c1 + hydrogen atom, [H] | 98.5
- C-C: methyl radical, [CH3] + CS(=O)(=O)c1cc2ccc(O[C]=O)cc2o1 | 93.7
- C-S: CC(=O)Oc1ccc2c[c]oc2c1 + C[S](=O)=O | 85.8
- C-O: acetyl radical, C[C]=O + CS(=O)(=O)c1cc2ccc([O])cc2o1 | 74.2
- C-S: CC(=O)Oc1ccc2cc([S](=O)=O)oc2c1 + methyl radical, [CH3] | 73.6

## CC(=O)c1cc2ccc(C(=O)O)cc2o1

- C-H: CC(=O)c1[c]c2ccc(C(=O)O)cc2o1 + hydrogen atom, [H] | 121.5
- C-H: CC(=O)c1cc2ccc(C(=O)O)[c]c2o1 + hydrogen atom, [H] | 116.4
- C-H: CC(=O)c1cc2c[c]c(C(=O)O)cc2o1 + hydrogen atom, [H] | 114.5
- C-H: CC(=O)c1cc2[c]cc(C(=O)O)cc2o1 + hydrogen atom, [H] | 114.1
- O-H: CC(=O)c1cc2ccc(C([O])=O)cc2o1 + hydrogen atom, [H] | 109.7
- C-O: CC(=O)c1cc2ccc([C]=O)cc2o1 + hydroxyl radical, [OH] | 109.6
- C-C: CC(=O)c1cc2cc[c]cc2o1 + O=[C]O | 107.2
- C-C: acetyl radical, C[C]=O + O=C(O)c1ccc2c[c]oc2c1 | 105.4
- C-H: [CH2]C(=O)c1cc2ccc(C(=O)O)cc2o1 + hydrogen atom, [H] | 95.9
- C-C: methyl radical, [CH3] + O=[C]c1cc2ccc(C(=O)O)cc2o1 | 87.7

## CC(=O)c1cc2ccc(C(F)(F)F)cc2o1

- C-H: CC(=O)c1[c]c2ccc(C(F)(F)F)cc2o1 + hydrogen atom, [H] | 121.6
- C-F: CC(=O)c1cc2ccc([C](F)F)cc2o1 + fluorine atom, [F] | 117.7
- C-H: CC(=O)c1cc2ccc(C(F)(F)F)[c]c2o1 + hydrogen atom, [H] | 116.8
- C-H: CC(=O)c1cc2c[c]c(C(F)(F)F)cc2o1 + hydrogen atom, [H] | 114.8
- C-H: CC(=O)c1cc2[c]cc(C(F)(F)F)cc2o1 + hydrogen atom, [H] | 114.4
- C-C: CC(=O)c1cc2cc[c]cc2o1 + F[C](F)F | 110.5
- C-C: acetyl radical, C[C]=O + FC(F)(F)c1ccc2c[c]oc2c1 | 105.6
- C-H: [CH2]C(=O)c1cc2ccc(C(F)(F)F)cc2o1 + hydrogen atom, [H] | 95.9
- C-C: methyl radical, [CH3] + O=[C]c1cc2ccc(C(F)(F)F)cc2o1 | 87.8

## CC(=O)c1cc2ccc(C)cc2o1

- C-H: CC(=O)c1[c]c2ccc(C)cc2o1 + hydrogen atom, [H] | 121.0
- C-H: CC(=O)c1cc2ccc(C)[c]c2o1 + hydrogen atom, [H] | 115.1
- C-H: CC(=O)c1cc2[c]cc(C)cc2o1 + hydrogen atom, [H] | 113.5
- C-H: CC(=O)c1cc2c[c]c(C)cc2o1 + hydrogen atom, [H] | 113.2
- C-C: acetyl radical, C[C]=O + Cc1ccc2c[c]oc2c1 | 106.0
- C-C: CC(=O)c1cc2cc[c]cc2o1 + methyl radical, [CH3] | 103.6
- C-H: [CH2]C(=O)c1cc2ccc(C)cc2o1 + hydrogen atom, [H] | 95.9
- C-H: [CH2]c1ccc2cc(C(C)=O)oc2c1 + hydrogen atom, [H] | 88.3
- C-C: methyl radical, [CH3] + Cc1ccc2cc([C]=O)oc2c1 | 86.9

## CC(=O)c1cc2ccc(C3CC3)cc2o1

- C-H: CC(=O)c1[c]c2ccc(C3CC3)cc2o1 + hydrogen atom, [H] | 121.0
- C-H: CC(=O)c1cc2ccc(C3CC3)[c]c2o1 + hydrogen atom, [H] | 114.8
- C-H: CC(=O)c1cc2[c]cc(C3CC3)cc2o1 + hydrogen atom, [H] | 113.6
- C-C: CC(=O)c1cc2cc[c]cc2o1 + [CH]1CC1 | 113.1
- C-H: CC(=O)c1cc2c[c]c(C3CC3)cc2o1 + hydrogen atom, [H] | 112.7
- C-H: CC(=O)c1cc2ccc(C3[CH]C3)cc2o1 + hydrogen atom, [H] | 108.2
- C-C: acetyl radical, C[C]=O + [c]1cc2ccc(C3CC3)cc2o1 | 106.1
- C-H: CC(=O)c1cc2ccc([C]3CC3)cc2o1 + hydrogen atom, [H] | 96.2
- C-H: [CH2]C(=O)c1cc2ccc(C3CC3)cc2o1 + hydrogen atom, [H] | 96.0
- C-C: methyl radical, [CH3] + O=[C]c1cc2ccc(C3CC3)cc2o1 | 86.9